Computed bond dissociation enthalpy by substituent (gas phase, 298.15 K, ±0.5 kcal/mol)

{"substituent": "acetoxy", "molecule": "CC(=O)Oc1cc(C(C)C)on1", "product": "CC(=O)Oc1[c]c(C(C)C)on1 + [H]", "bond_dissociation_enthalpy_kcal_per_mol": 121.5}
{"substituent": "ethyl", "molecule": "CCc1cc(C(C)C)on1", "product": "CCc1[c]c(C(C)C)on1 + [H]", "bond_dissociation_enthalpy_kcal_per_mol": 120.6}
{"substituent": "bromo", "molecule": "CC(C)c1cc(Br)no1", "product": "CC(C)c1[c]c(Br)no1 + [H]", "bond_dissociation_enthalpy_kcal_per_mol": 122.4}
{"substituent": "H", "molecule": "CC(C)c1ccno1", "product": "CC(C)c1[c]cno1 + [H]", "bond_dissociation_enthalpy_kcal_per_mol": 121.3}
{"substituent": "silyl", "molecule": "CC(C)c1cc([SiH3])no1", "product": "CC(C)c1[c]c([SiH3])no1 + [H]", "bond_dissociation_enthalpy_kcal_per_mol": 120.0}

{"substituent": "H", "molecule": "CC(=O)OCCCC=O", "product": "CC(=O)OC[CH]CC=O + [H]", "bond_dissociation_enthalpy_kcal_per_mol": 99.9}
{"substituent": "phenoxy", "molecule": "CC(=O)OCC(CC=O)Oc1ccccc1", "product": "CC(=O)OC[C](CC=O)Oc1ccccc1 + [H]", "bond_dissociation_enthalpy_kcal_per_mol": 96.7}
{"substituent": "methoxy", "molecule": "COC(CC=O)COC(C)=O", "product": "CO[C](CC=O)COC(C)=O + [H]", "bond_dissociation_enthalpy_kcal_per_mol": 95.3}
{"substituent": "acetyl", "molecule": "CC(=O)OCC(CC=O)C(C)=O", "product": "CC(=O)OC[C](CC=O)C(C)=O + [H]", "bond_dissociation_enthalpy_kcal_per_mol": 91.4}
{"substituent": "dihydroxyboryl", "molecule": "CC(=O)OCC(CC=O)B(O)O", "product": "CC(=O)OC[C](CC=O)B(O)O + [H]", "bond_dissociation_enthalpy_kcal_per_mol": 92.4}